**Isomers (computed, gas phase, 298.15 K, ±0.2 kcal/mol)**

**C8H16N2O2S**

isomer: enthalpy above the lowest of these (kcal/mol)
CS(=O)(=O)[C@]12CCN[C@@H]1CCNC2: 5.1
CS(=O)(=O)[C@]12CCN[C@H]1CCNC2: 0.0

**C5H7NO**

C/C=C(/O)CC#N: 2.4
C/C=C(\O)CC#N: 0.0

**C6H4F6O**

C=C(/C=C\OC(F)(F)F)C(F)(F)F: 0.8
C=C(/C=C/OC(F)(F)F)C(F)(F)F: 0.0